Bond strengths, computed (gas phase, 298.15 K, some bonds left out, ±2 kJ/mol):

C#CCCOC=CSC

bond: radicals formed | bond dissociation enthalpy (kJ/mol)
C-H: [C]#CCCOC=CSC + [H] (hydrogen atom) | 558.1
C-C: [C]#C + [CH2]COC=CSC | 522.3
C-H: C#CCCO[C]=CSC + [H] (hydrogen atom) | 451.8
C-H: C#CCCOC=[C]SC + [H] (hydrogen atom) | 425.1
C-O: C#CCC[O] + [CH]=CSC | 416.0
C-H: C#CC[CH]OC=CSC + [H] (hydrogen atom) | 407.7
C-H: C#CCCOC=CS[CH2] + [H] (hydrogen atom) | 393.9
C-H: C#C[CH]COC=CSC + [H] (hydrogen atom) | 373.7
C-S: [CH]=COCCC#C + C[S] | 353.9
C-C: C#C[CH2] + [CH2]OC=CSC | 323.1
C-S: C#CCCOC=C[S] + [CH3] (methyl radical) | 258.3
C-O: C#CC[CH2] + CSC=C[O] | 232.4

C1CCNSCC1

C-H: [CH]1CCNSCC1 + [H] (hydrogen atom) | 409.3
C-H: [CH]1CCCSNC1 + [H] (hydrogen atom) | 403.3
C-H: [CH]1CCCNSC1 + [H] (hydrogen atom) | 402.6
C-H: [CH]1CCCCSN1 + [H] (hydrogen atom) | 383.0
C-H: [CH]1CCCCNS1 + [H] (hydrogen atom) | 379.8
N-H: C1CC[N]SCC1 + [H] (hydrogen atom) | 360.2

C=CC1CCC(F)C1

C-F: C=CC1C[CH]CC1 + [F] (fluorine atom) | 471.9
C-H: [CH]=CC1CCC(F)C1 + [H] (hydrogen atom) | 465.9
C-H: C=[C]C1CCC(F)C1 + [H] (hydrogen atom) | 452.4
C-H: C=CC1CC[C](F)C1 + [H] (hydrogen atom) | 415.5
C-H: C=CC1[CH]C(F)CC1 + [H] (hydrogen atom) | 410.3
C-C: [CH]=C (vinyl radical) + FC1C[CH]CC1 | 408.8
C-H: C=CC1C[CH]C(F)C1 + [H] (hydrogen atom) | 408.2
C-H: C=CC1[CH]CC(F)C1 + [H] (hydrogen atom) | 407.0
C-H: C=C[C]1CCC(F)C1 + [H] (hydrogen atom) | 342.2

CC(CC(=O)O)C(N)=O

N-H: CC(CC(=O)O)C([NH])=O + [H] (hydrogen atom) | 471.9
O-H: CC(CC([O])=O)C(N)=O + [H] (hydrogen atom) | 464.4
C-O: CC(C[C]=O)C(N)=O + [OH] (hydroxyl radical) | 462.1
C-H: [CH2]C(CC(=O)O)C(N)=O + [H] (hydrogen atom) | 429.3
C-N: CC([C]=O)CC(=O)O + [NH2] (amino radical) | 420.2
C-C: [CH2]C(C)C(N)=O + O=[C]O | 399.1
C-H: CC([CH]C(=O)O)C(N)=O + [H] (hydrogen atom) | 390.2
C-H: C[C](CC(=O)O)C(N)=O + [H] (hydrogen atom) | 384.0
C-C: C[CH]CC(=O)O + N[C]=O | 366.0
C-C: [CH3] (methyl radical) + NC(=O)[CH]CC(=O)O | 352.5
C-C: C[CH]C(N)=O + [CH2]C(=O)O | 338.4

C=CC1CC1C(=C)C

C-H: [CH]=C(C)C1CC1C=C + [H] (hydrogen atom) | 469.6
C-H: [CH]=CC1CC1C(=C)C + [H] (hydrogen atom) | 466.2
C-C: [CH]=C (vinyl radical) + C=C(C)C1[CH]C1 | 463.6
C-H: C=CC1[CH]C1C(=C)C + [H] (hydrogen atom) | 453.3
C-C: C=CC1[CH]C1 + C=[C]C | 450.4
C-H: C=[C]C1CC1C(=C)C + [H] (hydrogen atom) | 447.7
C-C: C=[C]C1CC1C=C + [CH3] (methyl radical) | 413.5
C-H: C=CC1C[C]1C(=C)C + [H] (hydrogen atom) | 402.1
C-H: C=C[C]1CC1C(=C)C + [H] (hydrogen atom) | 400.3
C-H: [CH2]C(=C)C1CC1C=C + [H] (hydrogen atom) | 374.3

O=C(O)CNC[N+](=O)[O-]

C-O: O=[C]CNC[N+](=O)[O-] + [OH] (hydroxyl radical) | 462.0
N-H: O=C(O)C[N]C[N+](=O)[O-] + [H] (hydrogen atom) | 433.9
C-N: [NH]CC(=O)O + [CH2][N+](=O)[O-] | 363.5
C-C: O=[C]O + [CH2]NC[N+](=O)[O-] | 361.1
C-H: O=C(O)CN[CH][N+](=O)[O-] + [H] (hydrogen atom) | 361.1
C-H: O=C(O)[CH]NC[N+](=O)[O-] + [H] (hydrogen atom) | 348.8
C-N: [CH2]C(=O)O + [NH]C[N+](=O)[O-] | 339.0
C-N: [CH2]NCC(=O)O + O=[N+][O-] | 240.2